# Bonds broken and formed, computed (isolated molecules, 298.15 K, bond dissociation enthalpies in kcal/mol, from a machine-learned potential, ±0.5 kcal/mol)

CN(C)c1cscc1N + C (methane) → CN (methylamine) + CN(C)c1ccsc1: ΔH 10.6 kcal/mol
  broken: N-C in CN(C)c1cscc1N 104.5, C-H in C (methane) 104.7
  formed: N-C in CN (methylamine) 84.2, C-H in CN(C)c1ccsc1 114.4

CN(C)c1cscc1S(C)(=O)=O + N (ammonia) → CN(C)N + CS(=O)(=O)c1ccsc1: ΔH 26.3 kcal/mol
  broken: N-C in CN(C)c1cscc1S(C)(=O)=O 98.7, N-H in N (ammonia) 107.2
  formed: N-N in CN(C)N 62.4, C-H in CS(=O)(=O)c1ccsc1 117.2